Reaction thermochemistry (computed, gas phase, 298.15 K, machine-learned potential, ±3 kJ/mol)

reaction: reaction enthalpy (kJ/mol)
CSN1CCC(C=O)C1 + hydrogen cyanide (C#N) → CSN1CCC(C(O)C#N)C1: -58